Calculated reaction enthalpies from bond strengths (isolated molecules, 298.15 K, bond dissociation enthalpies in kcal/mol, ±0.7 kcal/mol):

FC(F)(F)c1ccc(-c2cc(C3CC3)no2)cc1 + [H][H] → FC(F)(F)c1ccccc1 + c1cc(C2CC2)no1: ΔH -1.3 kcal/mol
  broken: C-C in FC(F)(F)c1ccc(-c2cc(C3CC3)no2)cc1 125.8, H-H in [H][H] 104.1
  formed: C-H in FC(F)(F)c1ccccc1 113.1, C-H in c1cc(C2CC2)no1 118.1